A relaxed molecule, computed positions (Å). Atoms in the order of the SMILES, hydrogens last

atom x y z
C1 1.970 0.545 0.661
S2 1.031 -0.544 -0.425
C3 -0.611 0.054 -0.041
C4 -1.658 -0.787 -0.725
F5 -0.756 1.377 -0.455
H6 1.658 0.414 1.695
H7 3.016 0.266 0.568
H8 1.845 1.580 0.359
H9 -0.739 0.066 1.042
H10 -2.644 -0.381 -0.508
H11 -1.502 -0.774 -1.802
H12 -1.610 -1.814 -0.370

Bonds of each atom but hydrogen, with their lengths:
C1: S2 1.802, H6 1.088, H7 1.087, H8 1.085
S2: C1 1.802, C3 1.789
C3: S2 1.789, C4 1.507, F5 1.394, H9 1.091
C4: C3 1.507, H10 1.088, H11 1.088, H12 1.088
F5: C3 1.394

SMILES: CS[C@H](C)F